Distorted molecules, calculated positions (Å) and forces (eV/Å, ±0.009). Atoms in the order of the SMILES, hydrogens last

C/C(=C\[Si](C)(C)C)c1cccs1

Energy above the relaxed shape: 7.81 eV

atom  x (Å)  y (Å)  z (Å)  Fx (eV/Å)  Fy (eV/Å)  Fz (eV/Å)
C1    0.67   -1.70  -0.95  -2.27      6.58       -4.96
C2    0.95   -0.32  -0.32  -4.59      1.81       1.49
C3    -0.17  0.34   0.29   7.85       2.09       -0.92
Si4   -1.82  -0.02  0.54   -4.45      -1.20      0.25
C5    -2.58  1.39   1.48   1.21       2.38       1.33
C6    -2.86  -0.16  -1.11  1.77       0.15       2.41
C7    -2.05  -1.61  1.66   -1.58      0.86       -3.12
C8    2.20   0.42   -0.41  -11.55     -36.63     -2.67
C9    2.56   1.41   -0.38  13.41      37.65      1.51
C10   4.04   1.66   -0.67  1.35       -2.95      -0.55
C11   4.77   0.45   -1.00  -7.85      2.43       1.79
S12   3.40   -0.83  -1.02  2.61       1.53       0.33
H13   1.31   -2.34  -0.65  3.33       -4.77      2.01
H14   -0.37  -1.77  -0.88  -1.27      -1.30      0.84
H15   0.73   -1.61  -2.16  0.49       -0.13      2.50
H16   0.19   1.42   0.71   -1.05      -2.45      -0.87
H17   -2.09  1.58   2.49   -0.33      -0.59      -0.96
H18   -2.51  2.45   1.06   0.08       -1.40      -0.15
H19   -3.61  1.29   1.72   -0.94      -0.43      0.04
H20   -3.83  -0.33  -0.72  -1.27      -0.10      -0.16
H21   -2.47  -1.03  -1.56  0.11       -1.13      -1.02
H22   -2.76  0.69   -1.75  -0.10      0.54       -0.31
H23   -1.58  -2.47  1.21   -0.32      -0.53      -0.59
H24   -1.50  -1.50  2.50   1.26       0.75       2.87
H25   -3.13  -1.74  1.85   0.64       -0.22      0.01
H26   1.94   2.41   -0.18  1.23       -2.29      -0.30
H27   4.53   2.63   -0.60  -0.29      -0.14      -0.01
H28   5.72   0.37   -1.35  2.49       -0.53      -0.79

O/N=C\C=C/c1ccccc1

Energy above the relaxed shape: 0.23 eV

atom  x (Å)  y (Å)  z (Å)  Fx (eV/Å)  Fy (eV/Å)  Fz (eV/Å)
O1    3.05   2.47   -1.93  0.05       0.17       0.00
N2    2.89   1.09   -1.84  -1.63      -0.43      0.64
C3    1.72   0.80   -1.32  0.87       -1.82      -0.15
C4    0.68   1.72   -0.92  0.30       1.51       -0.42
C5    -0.42  1.42   -0.21  -0.34      -0.33      0.07
C6    -0.76  0.10   0.36   0.26       -0.18      -0.01
C7    0.20   -0.71  0.98   -0.58      -0.17      0.13
C8    -0.18  -1.95  1.53   1.34       0.60       -0.34
C9    -1.48  -2.35  1.44   0.22       -1.35      1.05
C10   -2.41  -1.54  0.86   -2.84      -1.64      -0.15
C11   -2.09  -0.36  0.31   1.11       2.26       -0.51
H12   3.90   2.50   -2.35  0.43       0.36       -0.20
H13   1.55   -0.31  -1.21  0.23       1.37       -0.20
H14   0.83   2.76   -1.26  -0.19      -0.85      0.29
H15   -1.17  2.19   -0.05  0.23       -0.07      -0.08
H16   1.22   -0.38  1.07   0.24       0.13       0.00
H17   0.59   -2.58  1.99   -0.33      0.18       -0.06
H18   -1.75  -3.29  1.89   -0.16      0.07       -0.16
H19   -3.47  -1.88  0.79   0.91       0.23       0.18
H20   -2.83  0.28   -0.14  -0.12      -0.02      -0.08

Cc1ccc(/C=C(/O)CN)cc1

Energy above the relaxed shape: 2.44 eV

atom  x (Å)  y (Å)  z (Å)  Fx (eV/Å)  Fy (eV/Å)  Fz (eV/Å)
C1    1.28   1.42   -3.63  1.75       2.76       -2.70
C2    0.71   0.69   -2.52  -2.54      3.33       2.89
C3    -0.01  1.45   -1.50  1.20       -10.18     0.57
C4    -0.66  0.63   -0.40  2.38       7.14       -4.10
C5    -0.43  -0.63  -0.36  -0.25      -6.80      0.96
C6    -1.07  -1.45  0.75   1.92       2.34       1.15
C7    -1.04  -1.09  2.07   -0.45      -1.15      -2.69
O8    -1.63  -1.91  2.97   0.09       0.22       0.53
C9    -0.47  0.15   2.63   0.38       1.13       0.75
N10   0.04   -0.14  3.99   -3.30      4.89       2.36
C11   0.27   -1.33  -1.43  -2.42      -2.79      4.65
C12   0.76   -0.67  -2.43  2.44       -0.20      -3.34
H13   0.71   2.41   -3.90  0.94       -1.91      0.57
H14   1.33   0.81   -4.57  0.00       0.62       0.95
H15   2.37   1.80   -3.42  -1.79      -0.80      -0.32
H16   -0.18  2.38   -1.67  -1.08      6.30       -0.64
H17   -1.11  1.26   0.30   -1.23      0.28       1.31
H18   -1.39  -2.42  0.54   -0.70      -1.43      -0.42
H19   -1.33  -1.55  3.83   -0.13      -0.21      0.12
H20   0.31   0.57   1.99   -0.32      -0.15      -0.05
H21   -1.27  0.92   2.75   0.48       -0.41      -0.10
H22   0.89   -0.56  4.00   3.17       -1.39      -0.16
H23   0.12   0.83   4.61   -0.19      -3.48      -2.29
H24   0.37   -2.46  -1.35  -0.17      1.65       -0.12
H25   1.29   -1.22  -3.21  -0.18      0.26       0.11

C=NC(=O)COC

Energy above the relaxed shape: 0.12 eV

atom  x (Å)  y (Å)  z (Å)  Fx (eV/Å)  Fy (eV/Å)  Fz (eV/Å)
C1    1.11   -2.33  -1.32  0.92       -1.73      -0.30
N2    0.42   -1.30  -1.40  -1.00      0.93       -0.29
C3    0.44   -0.44  -0.29  0.81       0.70       1.15
O4    1.47   -0.05  0.23   -0.58      -0.26      -0.43
C5    -0.94  0.00   0.16   0.42       0.23       -1.52
O6    -0.95  0.77   1.30   -0.04      0.06       0.53
C7    -0.49  2.11   1.11   0.93       -0.96      -0.62
H8    1.13   -3.05  -2.14  -0.08      0.20       -0.17
H9    1.73   -2.62  -0.48  -0.05      0.27       0.40
H10   -1.35  0.53   -0.75  -0.03      -0.31      0.76
H11   -1.52  -0.90  0.31   -0.26      0.02       0.14
H12   -0.64  2.61   2.05   0.04       0.23       0.22
H13   0.58   2.11   0.80   -0.79      0.11       0.44
H14   -1.08  2.55   0.33   -0.30      0.51       -0.30